Enthalpies of isomers (computed, gas phase, 298.15 K, machine-learned potential, ±1.2 kJ/mol):

**C12H22N2O2S**

isomer	enthalpy above the lowest of these (kJ/mol)
C[C@@H](CC(=O)O)N1CCC[C@@H]2CCCS[C@@H]2N1	0.0
C[C@@H](CC(=O)O)N1CCC[C@H]2CCCS[C@H]2N1	7.6
C[C@@H](CC(=O)O)N1CCC[C@@H]2CCCS[C@H]2N1	12.8
C[C@@H](CC(=O)O)N1CCC[C@H]2CCCS[C@@H]2N1	12.8

**C13H17BrClN3O2S**

isomer	enthalpy above the lowest of these (kJ/mol)
CN[C@@]1(NC(=O)c2c(Br)nsc2Cl)CCCC[C@@H]1C(C)=O	0.0
CN[C@@]1(NC(=O)c2c(Br)nsc2Cl)CCCC[C@H]1C(C)=O	9.5

**C14H15NO3**

isomer	enthalpy above the lowest of these (kJ/mol)
C#C[C@]12CCC[C@@]1(C(=O)Oc1ccon1)CCC2	0.0
C#C[C@]12CCC[C@]1(C(=O)Oc1ccon1)CCC2	54.0